**Bonds broken and formed, computed (gas phase, 298.15 K, bond dissociation enthalpies in kcal/mol, ±0.4 kcal/mol)**

CC([SiH3])N=O + OO → O=NO + CC(O)[SiH3]: ΔH -49.6 kcal/mol
  broken: N-C in CC([SiH3])N=O 37.5, O-O in OO 50.1
  formed: N-O in O=NO 49.6, C-O in CC(O)[SiH3] 87.6